# Calculated enthalpies of homolysis (isolated molecules, 298.15 K, some bonds left out, ±2 kJ/mol)

## c1ccc(-c2cscc2C2CC2)cc1

bond,radicals formed,enthalpy of homolysis (kJ/mol)
C-C,[c]1ccccc1 (phenyl radical) + [c]1cscc1C1CC1,499.5
C-C,[c]1cscc1-c1ccccc1 + [CH]1CC1,476.9
C-H,[c]1ccc(-c2cscc2C2CC2)cc1 + [H] (hydrogen atom),472.3
C-H,[c]1cccc(-c2cscc2C2CC2)c1 + [H] (hydrogen atom),470.7
C-H,[c]1ccccc1-c1cscc1C1CC1 + [H] (hydrogen atom),468.4
C-H,[c]1scc(C2CC2)c1-c1ccccc1 + [H] (hydrogen atom),492.0
C-H,[c]1scc(-c2ccccc2)c1C1CC1 + [H] (hydrogen atom),492.5
C-H,c1ccc(-c2cscc2[C]2CC2)cc1 + [H] (hydrogen atom),407.9
C-H,[CH]1CC1c1cscc1-c1ccccc1 + [H] (hydrogen atom),456.2

## N#CCOC(=O)NCF

bond,radicals formed,enthalpy of homolysis (kJ/mol)
C-C,[C]#N + [CH2]OC(=O)NCF,478.2
C-O,[CH2]C#N + [O]C(=O)NCF,324.5
C-O,N#CC[O] + O=[C]NCF,421.7
C-N,N#CCO[C]=O + [NH]CF,432.2
C-N,N#CCOC([NH])=O + [CH2]F,430.3
C-F,[CH2]NC(=O)OCC#N + [F] (fluorine atom),461.2
C-H,N#C[CH]OC(=O)NCF + [H] (hydrogen atom),378.8
N-H,N#CCOC(=O)[N]CF + [H] (hydrogen atom),467.0
C-H,N#CCOC(=O)N[CH]F + [H] (hydrogen atom),419.5

## CS(=O)C#[N+][O-]

bond,radicals formed,enthalpy of homolysis (kJ/mol)
C-S,[CH3] (methyl radical) + O=[S]C#[N+][O-],216.8
C-S,C[S]=O + [C]#[N+][O-],218.2
C-H,[CH2]S(=O)C#[N+][O-] + [H] (hydrogen atom),433.5

## CSC1(C(C)(C)C)NCSC2NCCC21

bond,radicals formed,enthalpy of homolysis (kJ/mol)
C-S,[CH3] (methyl radical) + CC(C)(C)C1([S])NCSC2NCCC21,299.4
C-S,C[S] + CC(C)(C)[C]1NCSC2NCCC12,255.7
C-C,CSC1([C](C)C)NCSC2NCCC21 + [CH3] (methyl radical),328.2
C-H,[CH2]SC1(C(C)(C)C)NCSC2NCCC21 + [H] (hydrogen atom),390.7
C-H,[CH2]C(C)(C)C1(SC)NCSC2NCCC21 + [H] (hydrogen atom),415.6
N-H,CSC1(C(C)(C)C)[N]CSC2NCCC21 + [H] (hydrogen atom),400.5
C-H,CSC1(C(C)(C)C)N[CH]SC2NCCC21 + [H] (hydrogen atom),371.7
C-H,CSC1(C(C)(C)C)NCS[C]2NCCC21 + [H] (hydrogen atom),375.8
N-H,CSC1(C(C)(C)C)NCSC2[N]CCC21 + [H] (hydrogen atom),391.8
C-H,CSC1(C(C)(C)C)NCSC2N[CH]CC21 + [H] (hydrogen atom),381.5
C-H,CSC1(C(C)(C)C)NCSC2NC[CH]C21 + [H] (hydrogen atom),409.3
C-H,CSC1(C(C)(C)C)NCSC2NCC[C]21 + [H] (hydrogen atom),393.2

## FC(F)(F)OC1C=CCCC1

bond,radicals formed,enthalpy of homolysis (kJ/mol)
C-F,[F] (fluorine atom) + F[C](F)OC1C=CCCC1,535.3
C-O,F[C](F)F + [O]C1C=CCCC1,439.3
C-O,[O]C(F)(F)F + [CH]1C=CCCC1,353.6
C-H,FC(F)(F)O[C]1C=CCCC1 + [H] (hydrogen atom),355.0
C-H,FC(F)(F)OC1[C]=CCCC1 + [H] (hydrogen atom),465.7
C-H,FC(F)(F)OC1C=[C]CCC1 + [H] (hydrogen atom),458.1
C-H,FC(F)(F)OC1C=C[CH]CC1 + [H] (hydrogen atom),352.8
C-H,FC(F)(F)OC1C=CC[CH]C1 + [H] (hydrogen atom),413.6
C-H,FC(F)(F)OC1[CH]CCC=C1 + [H] (hydrogen atom),417.3

## CSc1nc(C#N)co1

bond,radicals formed,enthalpy of homolysis (kJ/mol)
C-S,[CH3] (methyl radical) + N#Cc1coc([S])n1,299.3
C-S,C[S] + N#Cc1co[c]n1,401.1
C-C,CSc1n[c]co1 + [C]#N,575.2
C-H,[CH2]Sc1nc(C#N)co1 + [H] (hydrogen atom),404.8
C-H,CSc1nc(C#N)[c]o1 + [H] (hydrogen atom),514.2

## C=CCNC=Cc1ccc(N)cc1

bond,radicals formed,enthalpy of homolysis (kJ/mol)
C-C,[CH]=C (vinyl radical) + [CH2]NC=Cc1ccc(N)cc1,381.1
C-N,[CH2]C=C (allyl radical) + [NH]C=Cc1ccc(N)cc1,206.7
C-N,C=CC[NH] + [CH]=Cc1ccc(N)cc1,416.0
C-C,[CH]=CNCC=C + Nc1cc[c]cc1,493.7
C-N,C=CCNC=Cc1cc[c]cc1 + [NH2] (amino radical),433.9
C-H,[CH]=CCNC=Cc1ccc(N)cc1 + [H] (hydrogen atom),465.7
C-H,C=[C]CNC=Cc1ccc(N)cc1 + [H] (hydrogen atom),450.5
C-H,C=C[CH]NC=Cc1ccc(N)cc1 + [H] (hydrogen atom),319.7
N-H,C=CC[N]C=Cc1ccc(N)cc1 + [H] (hydrogen atom),329.2
C-H,C=CCN[C]=Cc1ccc(N)cc1 + [H] (hydrogen atom),443.4
C-H,C=CCNC=[C]c1ccc(N)cc1 + [H] (hydrogen atom),444.4
C-H,C=CCNC=Cc1[c]cc(N)cc1 + [H] (hydrogen atom),457.5
C-H,C=CCNC=Cc1c[c]c(N)cc1 + [H] (hydrogen atom),471.9
N-H,C=CCNC=Cc1ccc([NH])cc1 + [H] (hydrogen atom),361.6

## CC#CCOS(=O)(=O)c1ccccc1

bond,radicals formed,enthalpy of homolysis (kJ/mol)
C-C,[CH3] (methyl radical) + [C]#CCOS(=O)(=O)c1ccccc1,534.3
C-C,[C]#CC + [CH2]OS(=O)(=O)c1ccccc1,514.7
C-O,[CH2]C#CC + [O]S(=O)(=O)c1ccccc1,313.8
O-S,CC#CC[O] + O=[S](=O)c1ccccc1,338.6
C-S,CC#CCO[S](=O)=O + [c]1ccccc1 (phenyl radical),372.3
C-H,[CH2]C#CCOS(=O)(=O)c1ccccc1 + [H] (hydrogen atom),383.1
C-H,CC#C[CH]OS(=O)(=O)c1ccccc1 + [H] (hydrogen atom),372.7
C-H,CC#CCOS(=O)(=O)c1[c]cccc1 + [H] (hydrogen atom),480.6
C-H,CC#CCOS(=O)(=O)c1c[c]ccc1 + [H] (hydrogen atom),474.2
C-H,CC#CCOS(=O)(=O)c1cc[c]cc1 + [H] (hydrogen atom),472.6